Geometry (computed, gas phase, Å, at the energy minimum)

25
C10H11N3O
H 1.785 -1.449 5.191
C 0.075 0.293 -1.330
N 0.809 -1.526 4.963
H 1.258 1.152 -5.757
H 1.808 -0.601 0.627
C -0.524 1.308 -4.778
C -0.497 0.742 -2.575
N 0.213 0.847 -3.639
H -1.601 -0.714 4.198
C -0.264 -0.241 1.100
N 0.294 1.405 -5.849
H -1.736 0.458 -0.313
H 2.429 -1.317 2.879
C -0.854 -0.686 3.415
C 1.051 -0.621 1.398
C 1.408 -1.024 2.671
C 0.460 -1.062 3.701
C -1.202 -0.283 2.136
H -2.224 0.008 1.933
O -1.708 1.578 -4.803
H -0.082 1.708 -6.726
C -0.687 0.191 -0.223
H 1.129 0.049 -1.335
H -1.559 0.995 -2.597
H 0.219 -1.209 5.713

Structure: NC(=O)/N=C/C=C/c1ccc(N)cc1